Distorted molecules, calculated positions (Å) and forces (meV/Å, ±9). Atoms in the order of the SMILES, hydrogens last

C=CCOC(=S)CCl

Energy above the relaxed shape: 210 meV

15
positions, forces
C 1.632 2.455 0.627 -1371 -402 -2835
C 1.408 1.140 0.665 764 169 1439
C 0.825 0.370 -0.448 112 -1033 1510
O -0.347 -0.301 0.118 361 -225 -655
C -0.953 -1.157 -0.696 -1144 -309 420
S -0.660 -1.419 -2.272 177 -21 -73
C -2.119 -1.853 0.033 1171 1884 772
Cl -1.480 -2.909 1.300 21 -281 100
H 1.324 3.019 -0.293 379 -516 985
H 2.071 3.011 1.381 764 749 1429
H 1.701 0.591 1.583 -263 206 -757
H 0.513 1.011 -1.220 -352 620 -1205
H 1.508 -0.413 -0.800 -222 257 -123
H -2.724 -2.390 -0.635 -540 -775 -789
H -2.700 -1.071 0.546 141 -322 -221

CC(C)NCC(=O)O

Energy above the relaxed shape: 3717 meV

19
positions, forces
C -0.785 -2.239 -0.365 -2683 3379 2223
C -0.827 -0.716 -0.560 4696 2897 3913
C 0.373 -0.124 -1.527 -5005 -4588 -960
N -0.226 -0.105 0.837 996 -30 1780
C -0.057 1.417 0.961 -8107 -1844 -1423
C 1.164 2.067 0.804 3382 -3858 -2001
O 1.395 3.163 0.489 545 3036 -50
O 2.070 1.051 0.774 3935 4256 -601
H 0.195 -2.463 -0.152 2152 -665 997
H -0.949 -2.588 -1.320 -1353 -1738 -1658
H -1.508 -2.411 0.548 1298 -536 -2259
H -1.736 -0.165 -0.472 -1074 -237 -1392
H 1.207 -0.745 -1.309 1173 580 608
H 0.363 0.919 -1.676 481 845 36
H -0.053 -0.699 -2.407 827 1373 -299
H -0.509 -0.486 1.802 -95 563 -2441
H -0.830 1.845 0.121 1572 -350 2392
H -0.363 1.637 1.971 -884 438 247
H 1.635 0.319 1.080 -1859 -3521 890

C=C[C@H](SC#N)S(C)(=O)=O

Energy above the relaxed shape: 1006 meV

17
positions, forces
C -1.110 -0.189 2.097 -289 -499 2276
C -1.297 0.273 0.878 1726 -4339 -1272
C -0.919 -0.643 -0.337 564 1721 102
S 0.070 -2.161 -0.123 -1347 46 -556
C 1.314 -1.611 0.789 6380 1929 4153
N 2.319 -1.304 1.446 -5245 -1534 -3382
S -0.188 0.475 -1.660 2323 -4414 -1331
C 1.339 1.098 -0.993 112 -3391 -240
O -1.047 1.567 -1.744 -2129 2325 -345
O 0.097 -0.374 -2.842 -544 1683 2252
H -0.742 -1.228 2.417 -408 1899 -857
H -1.454 0.482 2.900 325 -596 -156
H -1.774 1.141 0.619 -853 2108 -425
H -1.811 -1.018 -0.813 -377 -48 -357
H 1.650 1.789 -1.697 677 1514 -1202
H 2.071 0.279 -0.868 -376 378 -446
H 1.173 1.458 -0.040 -540 1216 1784